Calculated electron affinities of radicals (gas phase, 298.15 K, machine-learned potential, ±0.4 kcal/mol)

radical: anion; electron affinity (kcal/mol)
[CH2]C(=O)N=CCN: [CH2-]C(=O)N=CCN; 49.2